Reaction thermochemistry, calculated (gas phase, 298.15 K, machine-learned potential, ±3 kJ/mol)

| reaction | type | ΔH (kJ/mol) | ΔG (kJ/mol) |
| --- | --- | --- | --- |
| CC(=CP(C)C)B(O)O + [H][H] = CC(CP(C)C)B(O)O | hydrogenation of the C=C bond | -100 | -63 |
| CC(=CP(C)C)B(O)O + C=CC=C = CP(C)C1CC=CCC1(C)B(O)O | Diels-Alder reaction with 1,3-butadiene | -136 | -69 |
| CC(=CP(C)C)B(O)O + BrBr = CP(C)C(Br)C(C)(Br)B(O)O | addition of bromine to the C=C bond | -95 | -46 |
| CC(=CP(C)C)B(O)O + Br = CC(B(O)O)C(Br)P(C)C | addition of hydrogen bromide to the C=C bond | -46 | -1 |
| N#CCC(O)C=Cc1cccs1 + Cl = N#CCC(O)C(Cl)Cc1cccs1 | addition of hydrogen chloride to the C=C bond | -56 | -8 |
| N#CCC(O)C=Cc1cccs1 = N#CC=CC=Cc1cccs1 + O | loss of water | 16 | -30 |
| N#CCC(O)C=Cc1cccs1 + O[N+](=O)[O-] = N#CCC(O)C=Cc1ccc([N+](=O)[O-])s1 + O | nitration of the aromatic ring with nitric acid | -106 | -100 |
| N#CCC(O)C=Cc1cccs1 + ClCl = N#CC(Cl)C(O)C=Cc1cccs1 + Cl | chlorination of a saturated carbon | -97 | -93 |
| CCC(=O)c1cccc(C(C)=O)c1 + CO = CCC(O)(OC)c1cccc(C(C)=O)c1 | addition of methanol to the carbonyl group | -30 | 25 |
| CCC(=O)c1cccc(C(C)=O)c1 + CN = CCC(=O)c1cccc(C(C)=NC)c1 + O | imine formation with methylamine | -1 | 5 |
| CCC(=O)c1cccc(C(C)=O)c1 + O = CCC(=O)c1cccc(C(C)(O)O)c1 | hydration of the carbonyl group | -13 | 36 |
| CCC(=O)c1cccc(C(C)=O)c1 + NO = CCC(=O)c1cccc(C(C)=NO)c1 + O | oxime formation | -42 | -37 |